## Bonds broken and formed (calculated, gas phase, 298.15 K, bond dissociation enthalpies in kJ/mol, ±2 kJ/mol)

Cc1ncnc(Cl)n1 + N -> CN + Clc1ncncn1: ΔH 76.7 kJ/mol
  broken: C-C in Cc1ncnc(Cl)n1 436.5, N-H in N 448.6
  formed: C-N in CN 352.4, C-H in Clc1ncncn1 456.0

O=C(CO)CCCl + ClCl -> O=C(CO)CC(Cl)Cl + Cl: ΔH -110.2 kJ/mol
  broken: C-H in O=C(CO)CCCl 410.8, Cl-Cl in ClCl 242.0
  formed: C-Cl in O=C(CO)CC(Cl)Cl 331.9, H-Cl in Cl 431.1

CSc1ccc(Br)s1 + Cl -> CCl + Sc1ccc(Br)s1: ΔH 28.7 kJ/mol
  broken: C-S in CSc1ccc(Br)s1 256.9, Cl-H in Cl 431.1
  formed: C-Cl in CCl 349.7, S-H in Sc1ccc(Br)s1 309.6

CC(=O)OCSC(C)=O + F -> CC(=O)F + CC(=O)OCS: ΔH 4.0 kJ/mol
  broken: C-S in CC(=O)OCSC(C)=O 310.5, F-H in F 570.3
  formed: C-F in CC(=O)F 509.2, S-H in CC(=O)OCS 367.6

O=C(Cl)CCl + Br -> ClCBr + O=CCl: ΔH 50.1 kJ/mol
  broken: C-C in O=C(Cl)CCl 337.4, Br-H in Br 364.7
  formed: C-Br in ClCBr 270.5, C-H in O=CCl 381.5